Torsional energies (calculated, gas phase, the rest relaxed at each angle, atoms numbered as in the SMILES, hydrogens last, ±0.4 kJ/mol)

C=C[C@@H]1C[C@@H]1C=C

C4-C5-C6-C7 angle (degrees),torsional energy (kJ/mol)
-150,9.7
-120,7.6
-90,11.1
-60,16.9
-30,10.6
0,3.1
30,1.8
60,7.3
90,10.4
120,3.9
150,0.0
180,4.4

C=CC[C@@H]1CC1=O

C1-C2-C3-C4 angle (degrees),torsional energy (kJ/mol)
-150,4.2
-120,0.7
-90,4.7
-60,10.4
-30,5.5
0,0.0
30,4.9
60,10.3
90,3.4
120,0.1
150,4.6
180,9.2

[SiH3]Cc1ccccc1

Si1-C2-C3-C4 angle (degrees),torsional energy (kJ/mol)
-150,7.6
-120,2.5
-90,0.0
-60,2.4
-30,7.7
0,9.8
30,7.7
60,2.4
90,0.0
120,2.5
150,7.6
180,9.8

CN(C)[C@@H]1CC=CC(=O)C1

C1-N2-C4-C5 angle (degrees),torsional energy (kJ/mol)
-150,7.5
-120,18.6
-90,5.9
-60,2.2
-30,17.9
0,36.5
30,16.4
60,2.0
90,3.5
120,16.0
150,6.6
180,0.9